Computed geometry of CN(CC1CCC1)C(=O)Cc1ccc(C#N)cc1, C15H18N2O (isolated molecules, Å, at the energy minimum)

Rotational constants (GHz): 0.547, 0.323, 0.239

36
CN(CC1CCC1)C(=O)Cc1ccc(C#N)cc1 C15H18N2O
N -0.23 -0.29 -2.23
C 0.59 -1.22 -3.00
C 0.02 -2.98 1.41
H -0.04 -3.40 -0.74
H -1.81 1.80 -1.55
H -1.26 1.86 3.10
C 0.47 -2.72 -0.05
H 1.81 2.35 -0.74
H 0.76 -2.62 2.12
C -1.05 -0.85 -1.18
O 0.92 1.43 -3.14
C 1.14 2.25 0.10
H -0.60 2.99 -2.03
H -1.35 -1.26 2.02
H 0.04 -2.16 -3.11
H -1.63 -1.68 -1.61
H 1.53 -2.71 -0.27
C 0.78 2.11 2.48
C -0.75 2.03 -1.54
H -2.15 1.83 0.80
C 1.29 2.11 3.81
C -0.59 1.96 2.26
H 2.70 2.38 1.57
C -0.23 2.08 -0.13
N 1.71 2.10 4.90
C 1.65 2.26 1.39
C -0.28 -1.36 0.02
H -0.28 -3.99 1.68
C -1.10 -1.93 1.19
H -2.01 -2.41 0.83
H 0.81 -0.79 -3.97
H 0.40 -0.58 0.38
H -1.77 -0.10 -0.85
C -1.08 1.95 0.96
C 0.05 1.03 -2.38
H 1.54 -1.43 -2.50